Computed proton affinities (isolated molecules, 298.15 K, machine-learned potential, ±2 kJ/mol):

NC(O)(COC(F)(F)F)c1ccco1:

ion formed: atom; proton affinity (kJ/mol)
- [NH3+]C(O)(COC(F)(F)F)c1ccco1: N; 901

NC(O)(CS)c1ccc(C(F)(F)F)cc1:

- [NH3+]C(O)(CS)c1ccc(C(F)(F)F)cc1: N; 888